## Heats of reaction (calculated, gas phase, 298.15 K, ±0.8 kcal/mol)

| reaction | type | heat of reaction (kcal/mol) | Gibbs energy of reaction (kcal/mol) |
| --- | --- | --- | --- |
| NCNC(=O)C(N)F + chlorine (ClCl) -> NC(Cl)NC(=O)C(N)F + hydrogen chloride (Cl) | chlorination of a saturated carbon | -30.5 | -30.3 |
| NCNC(=O)C(N)F + chlorine (ClCl) -> NCNC(=O)C(N)(F)Cl + hydrogen chloride (Cl) | chlorination of a saturated carbon | -29.8 | -29.4 |
| NCNC(=O)C(N)F + water (O) -> NC(F)C(=O)O + NCN | hydrolysis of the C(=O)-N bond | 8.9 | 7.9 |
| NCNC(=O)C(N)F + methane (C) -> CC(N)F + NCNC=O | exchange of groups with methane | 3.8 | 1.8 |
| CNc1ccccn1 + chlorine (ClCl) -> CNc1ccc(Cl)cn1 + hydrogen chloride (Cl) | chlorination of the aromatic ring | -28.3 | -28.0 |
| CNc1ccccn1 + chlorine (ClCl) -> ClCNc1ccccn1 + hydrogen chloride (Cl) | chlorination of a saturated carbon | -31.8 | -31.3 |
| CNc1ccccn1 + nitric acid (O[N+](=O)[O-]) -> CNc1cc([N+](=O)[O-])ccn1 + water (O) | nitration of the aromatic ring with nitric acid | -29.6 | -28.4 |
| CNc1ccccn1 + chlorine (ClCl) -> CNc1ncccc1Cl + hydrogen chloride (Cl) | chlorination of the aromatic ring | -30.1 | -29.8 |
| CNc1ccccn1 + nitric acid (O[N+](=O)[O-]) -> CNc1cccc([N+](=O)[O-])n1 + water (O) | nitration of the aromatic ring with nitric acid | -30.3 | -29.3 |
| O=CCC([SiH3])CC1CC1 + hydrogen peroxide (OO) -> O=C(O)CC([SiH3])CC1CC1 + water (O) | oxidation of the C(=O)-H group with hydrogen peroxide | -89.1 | -87.7 |
| O=CCC([SiH3])CC1CC1 + hydrogen ([H][H]) -> OCCC([SiH3])CC1CC1 | hydrogenation of the C=O bond | -15.9 | -7.6 |
| O=CCC([SiH3])CC1CC1 + hydrogen ([H][H]) -> CCCCC([SiH3])CC=O | opening of the three-membered ring with hydrogen | -35.5 | -28.4 |
| O=CCC([SiH3])CC1CC1 + methylamine (CN) -> CN=CCC([SiH3])CC1CC1 + water (O) | imine formation with methylamine | -4.4 | -2.8 |
| O=CCC([SiH3])CC1CC1 + hydroxylamine (NO) -> ON=CCC([SiH3])CC1CC1 + water (O) | oxime formation | -12.1 | -10.4 |
| O=CCC([SiH3])CC1CC1 + methane (C) -> propanal (CCC=O) + [SiH3]CCC1CC1 | exchange of groups with methane | 1.3 | -1.6 |
| O=CCC([SiH3])CC1CC1 + methane (C) -> CC([SiH3])CC1CC1 + acetaldehyde (CC=O) | exchange of groups with methane | 2.5 | -0.1 |
| O=CCC([SiH3])CC1CC1 + hydrogen ([H][H]) -> CC(C)CC([SiH3])CC=O | opening of the three-membered ring with hydrogen | -37.0 | -29.5 |
| COC(=O)c1cnc(C(=O)O)cn1 + water (O) -> methanol (CO) + O=C(O)c1cnc(C(=O)O)cn1 | hydrolysis of the C(=O)-O bond | 3.7 | 3.2 |
| COC(=O)c1cnc(C(=O)O)cn1 + nitric acid (O[N+](=O)[O-]) -> COC(=O)c1cnc(C(=O)O)c([N+](=O)[O-])n1 + water (O) | nitration of the aromatic ring with nitric acid | -18.9 | -17.5 |
| COC(=O)c1cnc(C(=O)O)cn1 + chlorine (ClCl) -> COC(=O)c1ncc(C(=O)O)nc1Cl + hydrogen chloride (Cl) | chlorination of the aromatic ring | -24.7 | -24.2 |
| COC(=O)c1cnc(C(=O)O)cn1 + methane (C) -> methyl formate (COC=O) + Cc1cnc(C(=O)O)cn1 | exchange of groups with methane | 3.2 | 0.6 |
| COC(=O)c1cnc(C(=O)O)cn1 + methanol (CO) -> COC(=O)c1cnc(C(=O)OC)cn1 + water (O) | esterification with methanol | -3.1 | -1.7 |
| COC(=O)c1cnc(C(=O)O)cn1 + chlorine (ClCl) -> O=C(O)c1cnc(C(=O)OCCl)cn1 + hydrogen chloride (Cl) | chlorination of a saturated carbon | -27.2 | -26.2 |
| COC(=O)c1cnc(C(=O)O)cn1 + chlorine (ClCl) -> COC(=O)c1cnc(C(=O)O)c(Cl)n1 + hydrogen chloride (Cl) | chlorination of the aromatic ring | -24.4 | -23.8 |
| COC(=O)c1cccc(C(=O)COC(C)=O)c1 + chlorine (ClCl) -> COC(=O)c1cc(C(=O)COC(C)=O)ccc1Cl + hydrogen chloride (Cl) | chlorination of the aromatic ring | -23.3 | -22.7 |
| COC(=O)c1cccc(C(=O)COC(C)=O)c1 + hydrogen ([H][H]) -> COC(=O)c1cccc(C(O)COC(C)=O)c1 | hydrogenation of the C=O bond | -15.4 | -6.5 |
| COC(=O)c1cccc(C(=O)COC(C)=O)c1 + nitric acid (O[N+](=O)[O-]) -> COC(=O)c1cc(C(=O)COC(C)=O)ccc1[N+](=O)[O-] + water (O) | nitration of the aromatic ring with nitric acid | -22.0 | -20.6 |
| COC(=O)c1cccc(C(=O)COC(C)=O)c1 + methanol (CO) -> COC(=O)c1cccc(C(O)(COC(C)=O)OC)c1 | addition of methanol to the carbonyl group | -9.1 | 3.8 |
| COC(=O)c1cccc(C(=O)COC(C)=O)c1 + water (O) -> COC(=O)c1cccc(C(O)(O)COC(C)=O)c1 | hydration of the carbonyl group | -6.0 | 6.1 |
| COC(=O)c1cccc(C(=O)COC(C)=O)c1 + chlorine (ClCl) -> COC(=O)c1cccc(C(=O)COC(=O)CCl)c1 + hydrogen chloride (Cl) | chlorination of a saturated carbon | -22.9 | -21.8 |
| COC(=O)c1cccc(C(=O)COC(C)=O)c1 + water (O) -> CC(=O)OCC(=O)c1cccc(C(=O)O)c1 + methanol (CO) | hydrolysis of the C(=O)-O bond | 5.3 | 4.0 |
| COC(=O)c1cccc(C(=O)COC(C)=O)c1 + methane (C) -> COC(=O)c1cccc(C(C)=O)c1 + methyl acetate (COC(C)=O) | exchange of groups with methane | 2.1 | -1.2 |
| C=C(C)C(O)C(=O)Cc1ccc(C(F)(F)F)cc1 -> C=C(C)C(=O)C(=O)Cc1ccc(C(F)(F)F)cc1 + hydrogen ([H][H]) | loss of hydrogen from the alcohol | 18.9 | 9.8 |
| C=C(C)C(O)C(=O)Cc1ccc(C(F)(F)F)cc1 + methylamine (CN) -> C=C(C)C(O)C(Cc1ccc(C(F)(F)F)cc1)=NC + water (O) | imine formation with methylamine | -1.9 | 0.0 |
| C=C(C)C(O)C(=O)Cc1ccc(C(F)(F)F)cc1 + chlorine (ClCl) -> C=C(CCl)C(O)C(=O)Cc1ccc(C(F)(F)F)cc1 + hydrogen chloride (Cl) | chlorination of a saturated carbon | -27.9 | -26.7 |
| C=C(C)C(O)C(=O)Cc1ccc(C(F)(F)F)cc1 + hydrogen chloride (Cl) -> CC(C)(Cl)C(O)C(=O)Cc1ccc(C(F)(F)F)cc1 | addition of hydrogen chloride to the C=C bond | -15.9 | -3.8 |
| C=C(C)C(O)C(=O)Cc1ccc(C(F)(F)F)cc1 + hydrogen ([H][H]) -> CC(C)C(O)C(=O)Cc1ccc(C(F)(F)F)cc1 | hydrogenation of the C=C bond | -28.7 | -19.7 |
| C=C(C)C(O)C(=O)Cc1ccc(C(F)(F)F)cc1 + hydroxylamine (NO) -> C=C(C)C(O)C(Cc1ccc(C(F)(F)F)cc1)=NO + water (O) | oxime formation | -9.9 | -8.4 |
| C=C(C)C(O)C(=O)Cc1ccc(C(F)(F)F)cc1 + water (O) -> C=C(C)C(O)C(O)(O)Cc1ccc(C(F)(F)F)cc1 | hydration of the carbonyl group | -6.4 | 5.7 |
| C=C(C)C(O)C(=O)Cc1ccc(C(F)(F)F)cc1 + chlorine (ClCl) -> C=C(C)C(O)C(=O)Cc1ccc(C(F)(F)F)cc1Cl + hydrogen chloride (Cl) | chlorination of the aromatic ring | -29.0 | -28.2 |